Reaction enthalpies from bond strengths (calculated, gas phase, 298.15 K, bond dissociation enthalpies in kJ/mol, from a machine-learned potential, ±3 kJ/mol)

O=[N+]([O-])c1ccc(CSSCc2cccs2)cc1 + chloromethane (CCl) → methane (C) + O=[N+]([O-])c1ccc(C(Cl)SSCc2cccs2)cc1; broken H-C in O=[N+]([O-])c1ccc(CSSCc2cccs2)cc1 360.1, C-Cl in chloromethane (CCl) 349.7; formed H-C in methane (C) 438.0, C-Cl in O=[N+]([O-])c1ccc(C(Cl)SSCc2cccs2)cc1 281.9; ΔH 709.8 - 719.9 = -10.1 kJ/mol